# Calculated geometry (gas phase, Å, at the energy minimum)

27
C9H14O4
C 0.4269 1.1246 -0.6012
H 0.6782 -2.8258 2.3440
O -1.4326 -0.6340 2.5227
H -0.3248 -1.5228 4.9237
H -1.9759 -2.4436 3.6550
O 0.3722 -0.4585 1.1695
C 0.5140 -1.9649 2.9947
H -0.9129 -0.1469 -3.2936
C 0.6014 2.5230 -2.8121
C -0.1620 -2.3948 4.2846
H 0.4861 -3.0865 4.8180
H -0.7527 2.0652 -4.4683
C -0.0594 0.4989 -3.1078
H 0.3014 3.5671 -2.7595
H 1.6763 2.4509 -2.6399
C 0.1830 1.6987 -4.0499
H 0.9090 1.5807 -4.8500
H -1.1987 1.8132 -1.8142
H 0.4346 1.9714 0.0909
H 0.8401 -0.1123 -3.0131
H 1.4899 -1.5148 3.1839
C -0.3356 0.0190 0.0650
H 1.4665 0.8041 -0.7008
O -1.3722 -3.0808 4.0477
C -0.3230 -0.9787 2.2360
C -0.1611 1.5029 -1.9388
O -1.3687 -0.4553 -0.2864

Structure: O=C(CCO)OC(=O)CC1CCC1

21
C6H10O5
H 0.6086 -0.9021 -1.4690
C -0.1506 -2.2884 -0.0014
C 0.2476 -0.0903 1.1106
C -0.9667 2.1043 -0.3074
H 2.3809 -1.1632 -0.2176
H -1.1628 -2.0681 -0.3445
O -1.0551 1.2258 -1.1081
C -0.8780 3.5778 -0.5565
C 0.8333 -1.9048 -1.1004
H 0.7254 -2.5955 -1.9348
H -1.5229 4.1236 0.1265
O 1.2201 0.5021 0.7417
O 2.1823 -1.9878 -0.6706
H 0.1486 3.8973 -0.3878
H 1.0657 -1.9064 1.7419
H -0.6772 -1.7740 2.0396
O -0.9073 1.9020 1.0547
H -0.0877 -3.3590 0.1922
H -1.1574 3.7717 -1.5858
O -0.9654 0.5030 1.3491
C 0.1188 -1.5679 1.3277

Structure: CC(=O)OOC(=O)CCCO

35
C15H12N6O2
N -3.3409 -0.7088 1.6311
H -3.4422 -1.8185 3.3980
C -0.4087 0.8963 -0.9855
C -1.4502 -0.9846 2.7916
H 2.8683 -1.9581 -2.1438
O 0.6299 -1.0588 3.7025
H -3.6691 0.6527 -0.3209
C 1.9804 -1.8685 -1.5210
H -1.1605 3.5101 -0.5179
H 0.6075 -3.5069 -2.0507
C -0.4442 -1.6370 -1.5551
C 1.6063 -0.4370 -1.2347
C -1.1266 -0.2359 1.6925
C 1.8094 1.8865 -0.7203
H 2.1850 -2.3842 -0.5791
H 0.7451 -2.2265 -3.2532
N 0.6496 4.3823 -0.2521
C 0.1966 -0.3109 -1.2486
C -2.5965 0.5785 -0.1944
C 2.4174 0.6359 -0.9657
C -0.0930 3.3320 -0.4974
H -1.3110 -1.5457 -2.2083
H -0.7828 -2.1126 -0.6282
N 2.0087 4.2461 -0.2164
C 2.5403 3.0725 -0.4420
C 0.4118 2.0277 -0.7404
C 0.7128 -2.4327 -2.1832
H -0.1913 0.1886 1.3802
C -2.8315 -1.2579 2.7134
H 3.4955 0.5466 -0.9482
O -1.0020 -2.0687 4.7304
N -1.8058 1.0532 -1.0553
N -0.5397 -1.3994 3.8169
H 3.6228 3.0377 -0.4026
N -2.2914 -0.0940 1.0085

Structure: O=[N+]([O-])c1cnn(/C=N\c2c3c(cc4cnncc24)CCC3)c1

12
C4H3BrN2O2
H 1.8923 1.0509 0.6578
O 0.0654 -0.9429 2.2925
Br -0.6593 1.1011 -3.6061
O -1.6190 -0.4594 -1.5770
C -0.2036 -0.1802 0.0787
C -0.6214 0.3870 -1.9046
H -2.0030 -1.5016 0.1984
N 1.6090 0.5008 1.4476
C -1.3349 -0.8184 -0.2882
C 0.4907 -0.2540 1.3841
H 2.1340 0.5149 2.3014
N 0.2497 0.6018 -0.9847

Structure: NC(=O)c1coc(Br)n1